Conformers of OB(O)/C=C/c1cccc(-c2ccco2)c1 (computed, isolated molecules, atoms numbered as in the SMILES, hydrogens last, machine-learned potential, ±0.4 kJ/mol)

conformer: shape, relative energy (kJ/mol)
1: H17-O1-B2-O3 180°; O1-B2-O3-H18 0°; O1-B2-C4-C5 179°; C4-C5-C6-C7 176°; C9-C10-C11-C12 -2°, 0.00
2: H17-O1-B2-O3 180°; O1-B2-O3-H18 0°; O1-B2-C4-C5 -179°; C4-C5-C6-C7 3°; C9-C10-C11-C12 -180°, 0.29
3: H17-O1-B2-O3 180°; O1-B2-O3-H18 0°; O1-B2-C4-C5 -1°; C4-C5-C6-C7 -4°; C9-C10-C11-C12 177°, 2.34